Conformers, computed (isolated molecules, atoms numbered as in the SMILES, hydrogens last, ±0.1 kcal/mol)

C=CO[C@@H](/C=C/S(C)(=O)=O)Oc1ccccc1:

conformer	shape	relative energy (kcal/mol)
1	C1-C2-O3-C4 5°; C2-O3-C4-C5 165°; O3-C4-C5-C6 126°; C5-C6-S7-C8 113°; O3-C4-O11-C12 142°	0.00
2	C1-C2-O3-C4 165°; C2-O3-C4-C5 -62°; O3-C4-C5-C6 133°; C5-C6-S7-C8 113°; O3-C4-O11-C12 75°	0.01
3	C1-C2-O3-C4 8°; C2-O3-C4-C5 165°; O3-C4-C5-C6 150°; C5-C6-S7-C8 113°; O3-C4-O11-C12 -64°	0.24
4	C1-C2-O3-C4 5°; C2-O3-C4-C5 165°; O3-C4-C5-C6 123°; C5-C6-S7-C8 -116°; O3-C4-O11-C12 145°	0.76
5	C1-C2-O3-C4 5°; C2-O3-C4-C5 166°; O3-C4-C5-C6 -2°; C5-C6-S7-C8 118°; O3-C4-O11-C12 142°	1.66

C=CO[C@@H](/C=C\S(C)(=O)=O)[N+](=O)[O-]:

conformer	shape	relative energy (kcal/mol)
1	C1-C2-O3-C4 175°; C2-O3-C4-C5 161°; O3-C4-C5-C6 -144°; C5-C6-S7-C8 -100°; O3-C4-N11-O12 7°	0.00
2	C1-C2-O3-C4 4°; C2-O3-C4-C5 169°; O3-C4-C5-C6 -67°; C5-C6-S7-C8 92°; O3-C4-N11-O12 -23°	1.23
3	C1-C2-O3-C4 -5°; C2-O3-C4-C5 110°; O3-C4-C5-C6 -120°; C5-C6-S7-C8 110°; O3-C4-N11-O12 43°	2.91

C=CO[C@@H](/C=C/S(C)(=O)=O)c1ccc(C)cc1:

conformer	shape	relative energy (kcal/mol)
1	C1-C2-O3-C4 4°; C2-O3-C4-C5 165°; O3-C4-C5-C6 1°; C5-C6-S7-C8 -112°; O3-C4-C11-C12 -34°	0.00
2	C1-C2-O3-C4 2°; C2-O3-C4-C5 166°; O3-C4-C5-C6 3°; C5-C6-S7-C8 114°; O3-C4-C11-C12 -40°	0.11
3	C1-C2-O3-C4 -7°; C2-O3-C4-C5 80°; O3-C4-C5-C6 9°; C5-C6-S7-C8 117°; O3-C4-C11-C12 114°	0.76
4	C1-C2-O3-C4 3°; C2-O3-C4-C5 166°; O3-C4-C5-C6 -135°; C5-C6-S7-C8 108°; O3-C4-C11-C12 -34°	1.41
5	C1-C2-O3-C4 -1°; C2-O3-C4-C5 74°; O3-C4-C5-C6 -140°; C5-C6-S7-C8 112°; O3-C4-C11-C12 -39°	1.91